## Electron affinities of radicals, calculated (gas phase, 298.15 K, ±0.5 kcal/mol)

radical: anion, electron affinity (kcal/mol)
- [NH]C(CCO)CCO: [NH-]C(CCO)CCO, 40.3
- CC(=O)C(=O)[C]1CC1: CC(=O)C(=O)[C-]1CC1, 49.7
- [CH2]C(=O)C(=O)C1CC1: [CH2-]C(=O)C(=O)C1CC1, 52.8
- NC(CC[O])CCO: NC(CC[O-])CCO, 57.2